**Calculated reaction enthalpies from bond strengths (gas phase, 298.15 K, bond dissociation enthalpies in kcal/mol, ±0.4 kcal/mol)**

BrCC1CCC1 + methane, C -> CC(Br)C1CCC1 + hydrogen, [H][H]: ΔH 9.3 kcal/mol
  broken: C-H in BrCC1CCC1 97.8, C-H in methane, C 104.7
  formed: C-C in CC(Br)C1CCC1 89.1, H-H in hydrogen, [H][H] 104.1

BrCC1CO1 + chloromethane, CCl -> CC(Br)C1CO1 + hydrogen chloride, Cl: ΔH -10.9 kcal/mol
  broken: C-H in BrCC1CO1 97.4, C-Cl in chloromethane, CCl 83.6
  formed: C-C in CC(Br)C1CO1 88.9, H-Cl in hydrogen chloride, Cl 103.0

BrCc1cccs1 + chloromethane, CCl -> methane, C + Clc1csc(CBr)c1: ΔH -3.2 kcal/mol
  broken: H-C in BrCc1cccs1 115.7, C-Cl in chloromethane, CCl 83.6
  formed: H-C in methane, C 104.7, C-Cl in Clc1csc(CBr)c1 97.8